Tautomers (calculated, gas phase, 298.15 K, ±0.4 kcal/mol)

tautomer A	tautomer B	ΔH (A to B) (kcal/mol)	ΔG (A to B) (kcal/mol)	B at equilibrium (%)
NC(=O)C[SiH2]Br	NC(O)=C[SiH2]Br	17.8	18.6	<1
NC(=O)C[SiH2]Br	N=C(O)C[SiH2]Br	12.4	13.1	<1
COCC=NCC(=O)O	COCC=NC=C(O)O	15.1	15.5	<1
Nc1cnccc1O	NC1C=NC=CC1=O	24.7	24.6	<1
Nc1cnccc1O	Nc1c[nH]ccc1=O	0.7	1.4	9
CC(=O)OCC(O)CS	C=C(O)OCC(O)CS	28.5	28.3	<1
Oc1ccccc1Br	O=C1CC=CC=C1Br	20.9	19.9	<1
N#CC(=O)C1CO1	N#CC(O)=C1CO1	15.3	15.1	<1